Distorted molecules, calculated positions (Å) and forces (kJ/mol/Å, ±0.9). Atoms in the order of the SMILES, hydrogens last

## N#C[C@@H]1N[C@@H]1c1ccccc1

Energy above the relaxed shape: 188.7 kJ/mol

{"atoms": ["N", "C", "C", "N", "C", "C", "C", "C", "C", "C", "C", "H", "H", "H", "H", "H", "H", "H", "H"],
 "positions": [[-1.433, -0.532, 2.931], [-0.274, -0.52, 2.591], [1.167, -0.429, 2.221], [1.819, 0.787, 1.81], [1.454, -0.199, 0.826], [0.527, -0.054, -0.165], [0.251, 1.145, -0.885], [-0.649, 1.333, -1.89], [-1.546, 0.212, -2.192], [-1.382, -0.991, -1.63], [-0.422, -1.13, -0.656], [1.705, -1.109, 2.819], [1.02, 1.527, 1.681], [2.377, -0.719, 0.429], [0.849, 1.966, -0.554], [-0.85, 2.282, -2.342], [-2.247, 0.42, -2.94], [-2.031, -1.842, -1.892], [-0.146, -2.189, -0.073]],
 "forces": [[445.9, -6.8, -134.4], [-343.7, 70.3, 118.0], [-256.8, -104.6, 121.5], [-236.9, 320.5, -26.4], [510.7, -239.8, 22.1], [-745.6, -35.0, -617.7], [191.4, -5.8, 175.2], [-244.1, -277.4, -6.6], [201.5, 389.9, -57.6], [-19.3, -193.1, 85.9], [434.1, -173.0, 412.0], [91.3, -50.2, 37.6], [194.3, -125.7, 74.4], [-86.2, 34.8, 65.4], [33.9, 76.5, -11.4], [20.9, 28.1, -12.5], [-108.5, -8.2, -86.9], [43.9, 50.0, 18.6], [-126.5, 249.4, -177.1]]}

## CCC(OC)(OC)c1ccc(F)cc1

Energy above the relaxed shape: 187.3 kJ/mol

{"atoms": ["C", "C", "C", "O", "C", "O", "C", "C", "C", "C", "C", "F", "C", "C", "H", "H", "H", "H", "H", "H", "H", "H", "H", "H", "H", "H", "H", "H", "H"],
 "positions": [[-0.43, -1.663, -2.021], [-0.155, -1.839, -0.567], [0.498, -0.667, 0.171], [0.524, -1.032, 1.575], [1.222, -0.08, 2.456], [1.697, -0.377, -0.364], [2.557, -1.39, -0.337], [-0.42, 0.595, 0.077], [-1.647, 0.608, 0.81], [-2.582, 1.598, 0.738], [-2.195, 2.721, -0.037], [-3.011, 3.828, -0.096], [-1.022, 2.773, -0.707], [-0.13, 1.655, -0.612], [-1.07, -0.764, -2.221], [-0.753, -2.473, -2.556], [0.561, -1.29, -2.534], [0.423, -2.757, -0.315], [-1.123, -2.031, -0.129], [0.442, 0.835, 2.423], [2.157, 0.183, 1.97], [1.224, -0.582, 3.391], [3.594, -0.86, -0.642], [2.704, -1.788, 0.646], [2.451, -2.127, -1.155], [-1.915, -0.307, 1.397], [-3.46, 1.706, 1.202], [-0.681, 3.659, -1.306], [0.815, 1.729, -1.138]],
 "forces": [[316.5, 453.2, -85.9], [-51.2, -139.0, 129.4], [-321.1, 67.2, 110.3], [104.1, -37.1, -54.7], [-350.4, 141.1, -267.5], [-95.4, 262.8, -13.9], [548.5, -22.0, -199.2], [-111.2, -338.4, 254.6], [-41.1, -251.0, 54.6], [345.5, 169.2, -237.2], [-76.4, 72.7, 10.2], [32.8, -102.5, 16.5], [175.8, 27.7, -86.2], [83.8, 398.3, -260.4], [10.3, -95.3, 34.7], [-92.0, -207.1, -90.4], [-150.6, -88.9, 65.8], [-20.5, 56.7, -41.6], [-24.2, 6.0, 63.4], [218.5, -145.0, 67.3], [23.8, 12.7, 57.5], [43.2, -4.2, 72.5], [-184.9, -126.7, 80.0], [-10.5, -67.1, 39.0], [-41.4, -1.7, 67.0], [42.2, 88.4, -45.7], [-297.6, -36.2, 188.0], [-68.0, -88.9, 75.1], [-8.3, -5.3, -3.2]]}